# Electron affinities of radicals, computed (isolated molecules, 298.15 K, ±0.5 kcal/mol)

{"radical": "C=C[C]1CC(S)OC1=O", "anion": "C=C[C-]1CC(S)OC1=O", "electron_affinity_kcal_per_mol": 49.0}
{"radical": "C=CC1CC([S])OC1=O", "anion": "C=CC1CC([S-])OC1=O", "electron_affinity_kcal_per_mol": 66.6}
{"radical": "CCC(C[O])CO", "anion": "CCC(C[O-])CO", "electron_affinity_kcal_per_mol": 60.0}
{"radical": "CC(C)C1=NC(F)=C[N]1", "anion": "CC(C)c1nc(F)c[n-]1", "electron_affinity_kcal_per_mol": 59.7}
{"radical": "[C]#Cc1c[nH]c(C#N)n1", "anion": "[C-]#Cc1c[nH]c(C#N)n1", "electron_affinity_kcal_per_mol": 78.8}
{"radical": "C#CC1=C[N]C(C#N)=N1", "anion": "C#Cc1c[n-]c(C#N)n1", "electron_affinity_kcal_per_mol": 85.6}